# Proton affinities, computed (isolated molecules, 298.15 K, ±0.5 kcal/mol)

## CC(C)COC(=O)c1cccc(C#N)c1

ion formed: atom; proton affinity (kcal/mol)
CC(C)COC(=[OH+])c1cccc(C#N)c1: O; 197.2
CC(C)COC(=O)c1cccc(C#[NH+])c1: N; 194.2
CC(C)C[OH+]C(=O)c1cccc(C#N)c1: O; 177.7

## CSc1cc(N)n[nH]1

CSc1cc(N)[nH+][nH]1: N; 224.6
CSc1cc([NH3+])n[nH]1: N; 211.4
C[SH+]c1cc(N)n[nH]1: S; 193.0

## COC(=O)C1CC(S)CO1

COC(=[OH+])C1CC(S)CO1: O; 209.4
COC(=O)C1CC(S)C[OH+]1: O; 203.5
C[OH+]C(=O)C1CC(S)CO1: O; 190.1

## CCCC(C)CC(=O)O

CCCC(C)CC(O)=[OH+]: O; 195.5

## O=C(CO)CCF

OCC(=[OH+])CCF: O; 196.4

## NN1CCCCC1

N[NH+]1CCCCC1: N; 226.7
[NH3+]N1CCCCC1: N; 217.3

## NS(=O)(=O)c1nc(C#CC(F)(F)F)oc1Br

NS(=O)(=O)c1[nH+]c(C#CC(F)(F)F)oc1Br: N; 200.0
NS(=O)(=[OH+])c1nc(C#CC(F)(F)F)oc1Br: O; 186.8

## CC(=O)C1Cc2cc3c(P(C)C)ccc(Cl)c3c(NO)c2C1Br

CC(=O)C1Cc2cc3c([PH+](C)C)ccc(Cl)c3c(NO)c2C1Br: P; 231.4
CC(=O)C1Cc2cc3c(P(C)C)ccc(Cl)c3c([NH2+]O)c2C1Br: N; 224.4
CC(=[OH+])C1Cc2cc3c(P(C)C)ccc(Cl)c3c(NO)c2C1Br: O; 206.0